Distorted molecules: calculated forces (eV/Å, ±0.009) and positions (Å); atoms in the order of the SMILES, hydrogens last

**CC(=O)O[SiH2]C[N+](=O)[O-]**

Energy above the relaxed shape: 0.247 eV

atom Fx Fy Fz x y z
C1 -0.607 -2.738 -0.198 -1.455 -1.857 -1.197
C2 0.603 1.498 0.372 -0.273 -1.023 -1.073
O3 0.047 -0.788 0.629 0.108 -0.198 -1.879
O4 -0.062 -0.140 -0.647 0.327 -1.175 0.154
Si5 -0.088 1.081 -0.165 1.513 -0.091 0.554
C6 1.355 -0.993 0.669 0.738 1.686 0.493
N7 1.697 1.831 1.696 -0.454 1.707 1.334
O8 -2.651 -1.270 -1.114 -1.447 1.281 0.858
O9 0.187 -0.460 -0.714 -0.365 2.185 2.477
H10 0.197 0.224 -0.059 -2.226 -1.600 -0.470
H11 -0.046 0.169 0.110 -1.846 -1.824 -2.210
H12 -0.295 1.451 -0.236 -1.181 -2.945 -0.974
H13 -0.028 -0.079 0.105 2.646 -0.091 -0.385
H14 -0.052 -0.069 -0.089 1.909 -0.397 1.935
H15 0.095 0.192 0.009 1.450 2.375 0.927
H16 -0.353 0.093 -0.370 0.498 1.941 -0.519

**C#CCCOC(=O)OCc1ccncc1**

Energy above the relaxed shape: 7.987 eV

atom Fx Fy Fz x y z
C1 -15.617 -8.017 4.244 0.579 0.029 2.052
C2 6.072 4.014 -1.193 1.525 0.563 1.844
C3 4.386 4.537 -6.459 2.671 1.169 1.643
C4 -17.054 -15.612 5.607 3.126 1.005 -0.040
O5 1.058 6.378 0.330 2.092 1.143 -0.894
C6 -3.319 6.539 -3.189 1.296 0.230 -1.202
O7 -0.150 -7.184 0.159 1.479 -0.879 -1.214
O8 1.099 -4.810 1.276 0.200 1.044 -1.908
C9 -0.490 3.212 -1.172 -0.806 -0.020 -2.270
C10 -4.884 4.118 3.543 -1.490 -0.459 -1.050
C11 1.545 -2.381 -0.412 -2.402 0.517 -0.282
C12 1.395 0.477 0.066 -3.098 0.090 0.897
N13 0.815 0.609 -2.528 -3.058 -1.179 1.468
C14 0.166 -1.961 2.415 -2.330 -2.003 0.680
C15 4.022 -3.473 -5.198 -1.579 -1.627 -0.389
H16 3.617 1.421 -1.644 -0.488 -0.433 2.461
H17 2.170 -0.631 1.470 3.473 0.749 2.115
H18 -0.456 -0.471 1.513 2.718 2.270 1.506
H19 0.714 1.230 0.743 3.296 -0.123 -0.160
H20 17.495 10.751 -2.979 3.851 1.383 -0.108
H21 0.760 -0.308 0.057 -0.448 -0.825 -2.886
H22 0.358 -1.241 1.178 -1.452 0.630 -2.961
H23 -0.539 0.475 0.291 -2.346 1.529 -0.636
H24 -0.214 -0.300 -0.764 -3.512 0.843 1.584
H25 -1.045 1.712 0.071 -2.101 -3.089 0.970
H26 -1.905 0.916 2.573 -0.878 -2.388 -1.072

**C[C@H](Br)CCC(N)=O**

Energy above the relaxed shape: 8.942 eV

atom Fx Fy Fz x y z
C1 -3.848 -2.366 -2.764 1.372 -0.452 -2.211
C2 -2.377 3.182 4.409 1.039 -0.160 -0.853
Br3 -0.082 0.203 -0.684 2.407 -0.795 0.472
C4 -2.503 -5.457 -6.369 -0.265 -0.734 -0.388
C5 1.341 3.208 8.201 -0.772 -0.571 0.860
C6 7.083 -21.674 32.823 -1.212 0.977 0.975
N7 -4.835 6.282 -8.246 -1.000 1.317 2.623
O8 -5.002 22.002 -29.244 -1.299 1.498 0.147
H9 0.058 2.219 0.764 1.430 -1.581 -2.507
H10 4.668 1.807 -1.395 2.154 0.101 -2.421
H11 0.524 -1.219 1.180 0.619 0.084 -2.910
H12 1.191 -3.461 -1.547 0.864 1.089 -0.515
H13 0.611 3.743 -0.279 -0.331 -2.071 -0.532
H14 3.198 -1.035 0.001 -1.290 -0.340 -0.978
H15 -1.027 -1.993 0.394 -1.739 -0.913 1.056
H16 -2.474 -0.015 -2.025 0.065 -0.733 1.750
H17 1.060 -1.743 1.346 -1.335 2.295 2.732
H18 2.412 -3.685 3.434 -0.597 0.609 3.030